Distorted molecules, computed positions (Å), displacements from the relaxed shape (Å), forces (eV/Å, ±0.009) and work on the way back, half of force times distance (eV). Atoms in the order of the SMILES, hydrogens last

## CC(=O)Nc1ccc(-c2ccncc2)s1

C1: at (-2.870, 3.375, -2.579); moved by (0.032, 0.046, 0.008); force (-1.771, -1.510, -0.472); work (0.065)
C2: at (-2.184, 2.479, -1.602); moved by (-0.025, 0.021, 0.008); force (1.552, -0.670, -1.395); work (0.032)
O3: at (-2.496, 2.379, -0.459); moved by (-0.033, 0.013, -0.023); force (-0.762, -0.017, 2.047); work (0.011)
N4: at (-1.127, 1.712, -2.091); moved by (-0.006, -0.029, 0.047); force (-0.768, 2.247, -4.777); work (0.143)
C5: at (-0.359, 0.825, -1.433); moved by (-0.011, 0.002, -0.001); force (-0.120, -0.485, 1.498); work (0.001)
C6: at (0.644, 0.093, -1.940); moved by (-0.030, 0.009, 0.025); force (1.797, -0.364, -3.018); work (0.066)
C7: at (1.288, -0.723, -1.006); moved by (0.016, 0.043, -0.002); force (0.094, -0.838, 0.359); work (0.018)
C8: at (0.694, -0.630, 0.222); moved by (-0.006, 0.031, -0.014); force (2.302, -2.326, 1.659); work (0.055)
C9: at (1.104, -1.440, 1.486); moved by (0.051, -0.055, 0.031); force (-3.785, 2.925, -2.006); work (0.208)
C10: at (2.300, -2.061, 1.568); moved by (0.012, -0.036, -0.016); force (0.615, -0.963, 2.001); work (-0.005)
C11: at (2.602, -2.739, 2.747); moved by (0.022, -0.028, -0.006); force (-2.926, 0.998, 0.715); work (0.048)
N12: at (1.736, -2.818, 3.821); moved by (-0.016, -0.019, 0.022); force (0.629, 0.388, -1.066); work (0.020)
C13: at (0.568, -2.167, 3.716); moved by (-0.008, 0.012, 0.042); force (0.126, 0.398, -2.416); work (0.049)
C14: at (0.158, -1.454, 2.524); moved by (-0.024, 0.021, -0.019); force (2.885, -2.127, 1.956); work (0.076)
S15: at (-0.555, 0.470, 0.239); moved by (0.033, -0.025, -0.002); force (-1.410, 1.111, 0.483); work (0.038)
H16: at (-3.220, 4.242, -2.064); moved by (0.001, 0.011, 0.010); force (-0.100, 0.572, 0.263); work (-0.004)
H17: at (-2.307, 3.624, -3.449); moved by (-0.005, 0.031, 0.007); force (0.521, 0.223, -0.479); work (0.000)
H18: at (-3.799, 2.811, -2.936); moved by (-0.010, 0.015, -0.012); force (1.159, 0.748, 0.445); work (0.003)
H19: at (-0.884, 1.848, -3.165); moved by (0.022, -0.001, -0.051); force (-0.678, -0.452, 3.272); work (0.091)
H20: at (0.989, 0.125, -3.019); moved by (0.015, -0.019, -0.018); force (-0.657, 0.122, 1.403); work (0.019)
H21: at (2.068, -1.447, -1.243); moved by (-0.011, -0.002, -0.011); force (-0.179, 0.381, 0.046); work (0.000)
H22: at (3.020, -1.962, 0.820); moved by (-0.003, 0.018, 0.027); force (0.967, -0.006, -1.133); work (0.017)
H23: at (3.514, -3.208, 2.862); moved by (-0.020, 0.002, 0.001); force (1.680, -0.964, 0.329); work (0.018)
H24: at (-0.126, -2.264, 4.520); moved by (-0.034, -0.010, -0.002); force (-0.178, 0.003, 0.587); work (-0.002)
H25: at (-0.787, -1.001, 2.509); moved by (0.009, 0.014, -0.004); force (-0.991, 0.603, -0.301); work (0.000)

Sum of the work: 0.962 eV. Energy above the relaxed shape: 0.995 eV

## CC[C@@H]1CC[C@@H](c2ccc(C(F)(F)F)cc2)C1

C1: at (-0.943, 2.688, -3.088); moved by (0.046, -0.022, 0.028); force (-1.439, 2.389, -1.530); work (0.081)
C2: at (0.420, 2.715, -2.532); moved by (0.007, -0.058, -0.006); force (-0.901, 1.542, 2.240); work (0.055)
C3: at (0.610, 1.904, -1.261); moved by (0.042, -0.036, 0.003); force (-2.843, -0.400, -1.857); work (0.055)
C4: at (1.913, 1.963, -0.681); moved by (-0.045, -0.026, -0.046); force (3.671, -0.436, 1.840); work (0.119)
C5: at (1.900, 0.819, 0.435); moved by (-0.018, -0.027, 0.063); force (0.825, 0.138, -3.336); work (0.114)
C6: at (1.191, -0.342, -0.275); moved by (0.044, -0.056, 0.077); force (-0.866, 2.036, -3.402); work (0.207)
C7: at (0.281, -1.035, 0.572); moved by (-0.022, 0.065, -0.019); force (1.238, -6.079, 1.670); work (0.227)
C8: at (-0.848, -0.552, 1.182); moved by (-0.026, -0.014, -0.021); force (-0.404, -0.589, 0.798); work (-0.001)
C9: at (-1.625, -1.268, 2.106); moved by (-0.035, 0.000, 0.010); force (3.260, -2.083, -1.357); work (0.064)
C10: at (-1.217, -2.615, 2.434); moved by (0.024, -0.033, 0.040); force (-0.378, 2.226, -1.824); work (0.078)
C11: at (-2.050, -3.426, 3.291); moved by (0.043, -0.039, -0.033); force (-3.245, 1.403, 2.009); work (0.130)
F12: at (-3.079, -4.078, 2.710); moved by (-0.005, -0.046, 0.039); force (0.510, 0.160, -0.515); work (0.015)
F13: at (-2.709, -2.612, 4.241); moved by (-0.022, 0.011, -0.008); force (0.784, -0.551, -0.972); work (0.008)
F14: at (-1.397, -4.289, 3.979); moved by (-0.009, 0.032, 0.006); force (1.285, -1.631, 0.943); work (0.029)
C15: at (-0.134, -3.206, 1.810); moved by (-0.004, -0.046, 0.016); force (1.361, 3.535, -2.318); work (0.103)
C16: at (0.679, -2.430, 0.861); moved by (0.045, -0.013, -0.039); force (-3.032, 0.974, 1.934); work (0.112)
C17: at (0.277, 0.394, -1.461); moved by (-0.065, -0.042, 0.007); force (6.083, 1.083, -0.548); work (0.222)
H18: at (-1.219, 1.727, -3.426); moved by (0.030, 0.036, -0.023); force (-0.630, -1.114, -0.169); work (0.028)
H19: at (-1.658, 3.117, -2.380); moved by (0.071, 0.066, 0.011); force (-0.093, -0.573, 0.145); work (0.021)
H20: at (-1.099, 3.400, -3.989); moved by (-0.024, 0.063, 0.012); force (0.670, -1.159, 1.197); work (0.037)
H21: at (1.103, 2.441, -3.210); moved by (-0.039, 0.015, 0.055); force (2.575, -1.380, -2.727); work (0.136)
H22: at (0.656, 3.758, -2.350); moved by (-0.012, -0.054, -0.047); force (0.188, 0.306, 0.439); work (0.020)
H23: at (-0.093, 2.356, -0.597); moved by (0.057, 0.051, -0.079); force (-0.724, 0.011, 1.002); work (0.060)
H24: at (2.727, 1.815, -1.456); moved by (0.017, 0.018, -0.051); force (-0.769, -0.228, 0.831); work (0.030)
H25: at (2.160, 2.916, -0.195); moved by (-0.026, -0.037, -0.016); force (-0.176, -0.039, -0.222); work (-0.005)
H26: at (1.341, 1.140, 1.256); moved by (-0.013, -0.020, 0.003); force (-0.774, 0.520, 1.323); work (-0.002)
H27: at (2.876, 0.480, 0.721); moved by (-0.023, -0.039, 0.008); force (0.567, 0.172, 0.418); work (0.008)
H28: at (1.885, -1.016, -0.839); moved by (0.016, -0.056, -0.024); force (-0.496, 0.540, 0.926); work (0.030)
H29: at (-1.072, 0.444, 0.937); moved by (0.028, -0.040, -0.041); force (-0.713, 1.296, -0.014); work (0.036)
H30: at (-2.377, -0.768, 2.587); moved by (0.078, 0.052, 0.023); force (-1.915, 0.706, 1.100); work (0.044)
H31: at (0.160, -4.163, 2.047); moved by (0.020, 0.016, 0.020); force (0.482, -2.020, 0.455); work (0.007)
H32: at (1.556, -2.876, 0.422); moved by (0.057, -0.006, -0.013); force (0.043, 0.068, -0.096); work (-0.002)
H33: at (-0.698, 0.178, -1.505); moved by (0.013, 0.018, -0.052); force (-3.599, -0.972, 0.288); work (0.040)
H34: at (0.727, 0.120, -2.480); moved by (-0.009, -0.027, -0.034); force (-0.546, 0.143, 1.328); work (0.022)

Sum of the work: 2.127 eV. Energy above the relaxed shape: 2.130 eV

## C[Si](C)(C)N[C@@H](C=O)C(=O)O

C1: at (2.116, 0.208, 0.130); moved by (-0.025, 0.073, -0.031); force (3.591, -2.993, 1.439); work (0.176)
Si2: at (0.504, 0.915, -0.017); moved by (0.014, -0.076, -0.153); force (-0.283, 3.566, 5.444); work (0.554)
C3: at (0.421, 2.485, -0.887); moved by (-0.060, -0.001, 0.078); force (2.396, 0.301, -3.135); work (0.194)
C4: at (-0.013, 1.563, 1.907); moved by (-0.006, 0.111, 0.034); force (1.170, -3.566, -2.047); work (0.236)
N5: at (-0.685, -0.113, -0.485); moved by (-0.034, 0.024, 0.085); force (-2.495, -2.970, -1.083); work (0.039)
C6: at (-0.930, -1.462, 0.204); moved by (-0.046, -0.039, 0.165); force (-0.913, 1.685, -11.337); work (0.947)
C7: at (-2.381, -1.870, 0.004); moved by (-0.013, -0.118, -0.088); force (-1.875, 11.559, -1.566); work (0.601)
O8: at (-3.267, -0.891, -0.265); moved by (-0.057, 0.083, 0.013); force (4.345, -5.523, 0.879); work (0.347)
C9: at (-0.051, -2.464, -0.628); moved by (0.155, 0.112, 0.091); force (-1.936, -8.848, -1.593); work (0.718)
O10: at (-0.202, -3.772, -0.368); moved by (-0.010, -0.074, -0.072); force (1.039, 6.353, 0.256); work (0.249)
O11: at (0.397, -2.272, -1.927); moved by (0.075, -0.064, -0.044); force (-2.410, 5.629, 2.875); work (0.334)
H12: at (2.254, -0.849, 0.669); moved by (0.146, -0.058, -0.069); force (-0.795, 2.227, -0.668); work (0.100)
H13: at (2.515, -0.087, -0.817); moved by (0.037, 0.027, 0.029); force (0.212, -0.033, -1.141); work (0.013)
H14: at (2.968, 0.821, 0.560); moved by (0.070, 0.046, -0.059); force (-1.402, -0.305, -0.244); work (0.049)
H15: at (1.144, 3.304, -0.615); moved by (0.002, 0.045, -0.047); force (-1.062, -0.874, 0.279); work (0.027)
H16: at (-0.583, 2.802, -1.026); moved by (-0.064, -0.113, 0.013); force (-0.775, 0.651, 0.123); work (0.011)
H17: at (0.796, 2.228, -1.945); moved by (-0.024, -0.013, 0.026); force (-0.610, 0.441, 0.974); work (-0.017)
H18: at (-0.096, 0.584, 2.475); moved by (-0.025, 0.005, -0.050); force (0.170, 1.203, -0.178); work (-0.005)
H19: at (0.809, 2.158, 2.283); moved by (0.088, 0.024, -0.034); force (-0.418, 0.418, 0.281); work (0.018)
H20: at (-1.005, 1.937, 1.789); moved by (-0.026, -0.010, -0.096); force (-0.438, 0.923, 0.318); work (0.014)
H21: at (-1.553, 0.270, -0.876); moved by (-0.011, 0.010, -0.021); force (0.316, -0.332, 0.463); work (0.008)
H22: at (-0.571, -1.430, 1.061); moved by (-0.053, 0.074, -0.008); force (2.539, -0.052, 8.216); work (0.102)
H23: at (-2.589, -2.738, 0.346); moved by (0.024, 0.015, -0.127); force (-2.118, -6.160, 1.648); work (0.176)
H24: at (-0.002, -1.189, -1.967); moved by (-0.160, 0.055, -0.036); force (1.753, -3.299, -0.204); work (0.227)

Sum of the work: 5.121 eV. Energy above the relaxed shape: 5.250 eV

## O=C(CCc1ccccc1)OC(=O)C[C@@H]1CO1

O1: at (0.187, 2.210, 1.281); moved by (0.057, -0.076, 0.012); force (-6.750, 8.728, -1.477); work (0.533)
C2: at (0.859, 1.348, 1.426); moved by (0.000, 0.000, 0.000); force (6.349, -7.588, 0.998); work (0.000)
C3: at (2.246, 1.213, 0.859); moved by (0.000, 0.000, 0.000); force (0.271, -0.265, 0.033); work (0.000)
C4: at (2.515, -0.128, 0.172); moved by (0.000, 0.000, 0.000); force (0.068, 0.026, -0.005); work (0.000)
C5: at (1.602, -0.363, -1.002); moved by (0.000, 0.000, 0.000); force (0.011, -0.009, 0.009); work (0.000)
C6: at (0.578, -1.303, -0.931); moved by (0.000, 0.000, 0.000); force (-0.007, 0.017, -0.024); work (0.000)
C7: at (-0.293, -1.489, -2.002); moved by (0.000, 0.000, 0.000); force (0.017, 0.001, 0.007); work (0.000)
C8: at (-0.143, -0.738, -3.160); moved by (0.000, 0.000, 0.000); force (0.007, 0.009, -0.001); work (0.000)
C9: at (0.882, 0.202, -3.244); moved by (0.000, 0.000, 0.000); force (0.012, -0.013, 0.030); work (0.000)
C10: at (1.747, 0.386, -2.173); moved by (0.000, 0.000, 0.000); force (-0.028, 0.004, -0.016); work (0.000)
O11: at (0.557, 0.271, 2.212); moved by (0.000, 0.000, 0.000); force (-0.121, -0.829, 0.532); work (0.000)
C12: at (-0.651, 0.194, 2.921); moved by (0.000, 0.000, 0.000); force (0.290, -0.053, -0.099); work (0.000)
O13: at (-0.599, -0.212, 4.038); moved by (0.000, 0.000, 0.000); force (-0.075, 0.004, 0.054); work (0.000)
C14: at (-1.923, 0.539, 2.191); moved by (0.000, 0.000, 0.000); force (0.011, 0.036, -0.005); work (0.000)
C15: at (-1.992, -0.047, 0.811); moved by (0.000, 0.000, 0.000); force (-0.006, -0.028, 0.007); work (0.000)
C16: at (-3.222, -0.669, 0.329); moved by (0.000, 0.000, 0.000); force (0.012, -0.007, -0.001); work (0.000)
O17: at (-2.120, -1.471, 0.766); moved by (0.000, 0.000, 0.000); force (-0.013, 0.029, -0.015); work (0.000)
H18: at (2.940, 1.345, 1.691); moved by (0.000, 0.000, 0.000); force (0.025, -0.008, -0.021); work (0.000)
H19: at (2.379, 2.044, 0.169); moved by (0.000, 0.000, 0.000); force (-0.003, -0.009, 0.000); work (0.000)
H20: at (3.555, -0.130, -0.159); moved by (0.000, 0.000, 0.000); force (-0.011, -0.017, -0.019); work (0.000)
H21: at (2.402, -0.935, 0.894); moved by (0.000, 0.000, 0.000); force (-0.005, 0.000, 0.012); work (0.000)
H22: at (0.443, -1.883, -0.028); moved by (0.000, 0.000, 0.000); force (-0.001, -0.007, 0.014); work (0.000)
H23: at (-1.088, -2.217, -1.918); moved by (0.000, 0.000, 0.000); force (-0.002, -0.005, -0.004); work (0.000)
H24: at (-0.815, -0.883, -3.994); moved by (0.000, 0.000, 0.000); force (-0.002, 0.002, -0.003); work (0.000)
H25: at (1.008, 0.788, -4.144); moved by (0.000, 0.000, 0.000); force (-0.002, 0.005, -0.015); work (0.000)
H26: at (2.543, 1.117, -2.246); moved by (0.000, 0.000, 0.000); force (-0.008, -0.006, 0.002); work (0.000)
H27: at (-1.998, 1.625, 2.133); moved by (0.000, 0.000, 0.000); force (-0.017, -0.016, 0.001); work (0.000)
H28: at (-2.731, 0.153, 2.807); moved by (0.000, 0.000, 0.000); force (-0.023, 0.008, 0.013); work (0.000)
H29: at (-1.309, 0.354, 0.073); moved by (0.000, 0.000, 0.000); force (0.009, -0.008, -0.008); work (0.000)
H30: at (-3.415, -0.702, -0.735); moved by (0.000, 0.000, 0.000); force (0.002, 0.000, 0.001); work (0.000)
H31: at (-4.089, -0.698, 0.977); moved by (0.000, 0.000, 0.000); force (-0.010, 0.002, 0.001); work (0.000)

Sum of the work: 0.533 eV. Energy above the relaxed shape: 0.481 eV